Relaxed molecules, calculated positions (Å). Atoms in no particular order

atom  x (Å)   y (Å)   z (Å)
H1    -3.130  0.535   -0.365
C2    -0.913  -0.593  0.769
H3    2.969   -0.066  -1.327
H4    -2.061  -1.211  -1.627
H5    0.803   1.924   0.292
O6    1.474   1.528   -0.274
H7    -1.036  0.974   -1.482
H8    0.967   -1.222  1.653
O9    -0.355  0.433   1.616
H10   -1.382  -1.386  1.347
B11   1.522   0.187   -0.070
Si12  -1.831  -0.037  -0.764
C13   0.555   -0.486  0.969
O14   2.418   -0.583  -0.737

Bonds of each atom but hydrogen, with their lengths:
C2: O9 1.443, H10 1.088, Si12 1.871, C13 1.485
O6: H5 0.963, B11 1.357
O9: C2 1.443, C13 1.446
B11: O6 1.357, C13 1.571, O14 1.357
Si12: H1 1.474, C2 1.871, H4 1.475, H7 1.473
C13: C2 1.485, H8 1.086, O9 1.446, B11 1.571
O14: H3 0.959, B11 1.357

SMILES: OB(O)[C@H]1O[C@H]1[SiH3]

Atoms in the order of the SMILES: O14, B11, O6, C13, O9, C2, Si12


atom  x (Å)   y (Å)   z (Å)
N1    -1.293  0.413   -1.652
H2    0.513   0.644   2.184
O3    -3.082  0.948   0.559
C4    2.347   -0.976  -0.814
O5    -1.463  0.124   1.882
C6    -1.950  0.623   0.727
H7    2.042   0.876   0.120
H8    -0.404  1.714   -0.301
C9    0.197   -0.319  0.251
H10   0.133   -1.089  2.306
H11   3.369   -0.767  -1.091
C12   -0.798  0.700   -0.277
O13   -1.328  1.347   -2.433
H14   -0.136  -1.304  -0.076
C15   1.614   -0.084  -0.151
O16   -1.632  -0.735  -1.889
H17   1.936   -1.935  -1.100
C18   -0.063  -0.176  1.753

Bonds of each atom but hydrogen, with their lengths:
N1: C12 1.489, O13 1.218, O16 1.220
O3: C6 1.190
C4: H11 1.079, C15 1.331, H17 1.082
O5: C6 1.349, C18 1.438
C6: O3 1.190, O5 1.349, C12 1.530
C9: C12 1.519, H14 1.090, C15 1.492, C18 1.531
C12: N1 1.489, C6 1.530, H8 1.088, C9 1.519
O13: N1 1.218
C15: C4 1.331, H7 1.085, C9 1.492
O16: N1 1.220
C18: H2 1.091, O5 1.438, C9 1.531, H10 1.085

Double bonds: N1=O16, O3=C6, C4=C15

SMILES: C=C[C@H]1COC(=O)[C@@H]1[N+](=O)[O-]

Atoms in the order of the SMILES: C4, C15, C9, C18, O5, C6, O3, C12, N1, O16, O13


atom  x (Å)   y (Å)   z (Å)
C1    -1.186  -1.875  0.413
H2    1.273   2.584   1.182
H3    0.592   -2.956  -2.173
H4    0.101   3.933   0.983
H5    -1.253  -1.390  1.388
O6    -0.313  0.826   2.639
S7    -0.899  1.976   1.916
C8    -1.749  1.202   -0.795
H9    -2.160  -1.803  -0.074
H10   0.734   3.524   2.605
H11   2.570   -0.624  -0.258
H12   -0.971  -2.933  0.574
H13   1.689   -0.703  1.274
C14   0.300   -1.909  -2.279
H15   1.052   -1.418  -2.898
H16   2.124   -2.189  0.420
C17   0.448   3.131   1.632
C18   -1.027  1.486   0.240
H19   -0.647  -1.881  -2.818
Si20  0.156   -1.082  -0.607
C21   -0.298  0.719   -0.863
C22   1.791   -1.158  0.288
H23   0.366   1.319   -1.488
H24   -2.695  1.222   -1.301

Bonds of each atom but hydrogen, with their lengths:
C1: H5 1.091, H9 1.091, H12 1.092, Si20 1.863
O6: S7 1.479
S7: O6 1.479, C17 1.797, C18 1.751
C8: C18 1.294, C21 1.531, H24 1.073
C14: H3 1.092, H15 1.091, H19 1.090, Si20 1.871
C17: H2 1.087, H4 1.088, S7 1.797, H10 1.088
C18: S7 1.751, C8 1.294, C21 1.529
Si20: C1 1.863, C14 1.871, C21 1.875, C22 1.865
C21: C8 1.531, C18 1.529, Si20 1.875, H23 1.092
C22: H11 1.091, H13 1.091, H16 1.091, Si20 1.865

Double bonds: O6=S7, C8=C18

SMILES: C[S@](=O)C1=C[C@@H]1[Si](C)(C)C

Atoms in the order of the SMILES: C17, S7, O6, C18, C8, C21, Si20, C14, C22, C1